**Computed conformers (isolated molecules, atoms numbered as in the SMILES, hydrogens last, ±0.4 kJ/mol)**

CN(C)Cc1nnc(Cl)[nH]1

conformer: shape, ΔE (kJ/mol)
1: C1-N2-C4-C5 72°; N2-C4-C5-N6 -143°, 0.00
2: C1-N2-C4-C5 -64°; N2-C4-C5-N6 -96°, 12.16

CN(C)Cc1nnc(Cl)c(/C(O)=N/O)n1

1: C1-N2-C4-C5 -69°; N2-C4-C5-N6 113°; C8-C10-C11-O12 -179°; C10-C11-O12-H24 1°; C11-N13-O14-H25 180°; hydrogen bond O12-H···N15 1.95 Å, 0.00
2: C1-N2-C4-C5 63°; N2-C4-C5-N6 -92°; C8-C10-C11-O12 179°; C10-C11-O12-H24 1°; C11-N13-O14-H25 180°; hydrogen bond O12-H···N15 1.95 Å, 1.72
3: C1-N2-C4-C5 -169°; N2-C4-C5-N6 -118°; C8-C10-C11-O12 178°; C10-C11-O12-H24 0°; C11-N13-O14-H25 0°; hydrogen bond O12-H···N15 1.95 Å, 2.12
4: C1-N2-C4-C5 -72°; N2-C4-C5-N6 -86°; C8-C10-C11-O12 -179°; C10-C11-O12-H24 0°; C11-N13-O14-H25 -180°; hydrogen bond O12-H···N15 1.95 Å, 5.08

CN(C)Cc1nnc(Cl)c(/C(O)=N\O)n1

1: C1-N2-C4-C5 64°; N2-C4-C5-N6 -92°; C8-C10-C11-O12 -107°; C10-C11-O12-H24 -178°; C11-N13-O14-H25 -176°, 0.00
2: C1-N2-C4-C5 -64°; N2-C4-C5-N6 -93°; C8-C10-C11-O12 111°; C10-C11-O12-H24 177°; C11-N13-O14-H25 175°, 0.16
3: C1-N2-C4-C5 166°; N2-C4-C5-N6 103°; C8-C10-C11-O12 -108°; C10-C11-O12-H24 -177°; C11-N13-O14-H25 -176°, 1.47
4: C1-N2-C4-C5 -71°; N2-C4-C5-N6 107°; C8-C10-C11-O12 110°; C10-C11-O12-H24 177°; C11-N13-O14-H25 176°, 1.48

CN(C)Cc1nnc[nH]1

1: C1-N2-C4-C5 71°; N2-C4-C5-N6 -143°, 0.00
2: C1-N2-C4-C5 64°; N2-C4-C5-N6 91°, 12.15

CN(C)Cc1nncc2nncc(NCF)c12

1: C1-N2-C4-C5 177°; N2-C4-C5-N6 116°; C12-C13-N14-C15 1°; C13-N14-C15-F16 -69°; hydrogen bond N14-H···N2 1.82 Å, 0.00
2: C1-N2-C4-C5 60°; N2-C4-C5-N6 -116°; C12-C13-N14-C15 6°; C13-N14-C15-F16 -80°; hydrogen bond N14-H···N2 1.80 Å, 3.56
3: C1-N2-C4-C5 -63°; N2-C4-C5-N6 116°; C12-C13-N14-C15 -3°; C13-N14-C15-F16 169°; hydrogen bond N14-H···N2 1.80 Å, 16.15

CN(C)Cc1nnnn1C(F)F

1: C1-N2-C4-C5 -66°; N2-C4-C5-N6 129°; N8-N9-C10-F11 64°, 0.00
2: C1-N2-C4-C5 69°; N2-C4-C5-N6 -122°; N8-N9-C10-F11 -141°, 0.07
3: C1-N2-C4-C5 -60°; N2-C4-C5-N6 -69°; N8-N9-C10-F11 123°, 3.94
4: C1-N2-C4-C5 62°; N2-C4-C5-N6 15°; N8-N9-C10-F11 -115°, 6.60